## Electron affinities of radicals, computed (gas phase, 298.15 K, ±2 kJ/mol)

radical: anion | electron affinity (kJ/mol)
[CH2]C(=O)CC1C(=O)NC1C(C)C: [CH2-]C(=O)CC1C(=O)NC1C(C)C | 221
CC(=O)[CH]C1C(=O)NC1C(C)C: CC(=O)[CH-]C1C(=O)NC1C(C)C | 215
CC(=O)C[C]1C(=O)NC1C(C)C: CC(=O)C[C-]1C(=O)NC1C(C)C | 195
CC(=O)CC1C(=O)[N]C1C(C)C: CC(=O)CC1C(=O)[N-]C1C(C)C | 302